# Calculated conformers of N#C[C@@H]1C(=O)OC[C@@H]1C=O (isolated molecules, atoms numbered as in the SMILES, hydrogens last, ±0.1 kcal/mol)

{"conformer": "1", "shape": "C7-C8-C9-O10 16°", "delta_e_kcal_per_mol": 0.00}
{"conformer": "2", "shape": "C7-C8-C9-O10 113°", "delta_e_kcal_per_mol": 0.23}
{"conformer": "3", "shape": "C7-C8-C9-O10 -92°", "delta_e_kcal_per_mol": 1.08}
{"conformer": "4", "shape": "C7-C8-C9-O10 -142°", "delta_e_kcal_per_mol": 1.49}